Computed bond strengths (isolated molecules, 298.15 K, ±0.5 kcal/mol)

O=C1OC(C2CC2)CC1Br:

{"bond": "C-Br", "radicals_formed": "O=C1[CH]CC(C2CC2)O1 + bromine atom ([Br])", "bond_dissociation_enthalpy_kcal_per_mol": 63.0}
{"bond": "C-H", "radicals_formed": "O=C1OC(C2CC2)C[C]1Br + hydrogen atom ([H])", "bond_dissociation_enthalpy_kcal_per_mol": 92.5}
{"bond": "C-H", "radicals_formed": "O=C1O[C](C2CC2)CC1Br + hydrogen atom ([H])", "bond_dissociation_enthalpy_kcal_per_mol": 95.8}
{"bond": "C-H", "radicals_formed": "O=C1OC(C2CC2)[CH]C1Br + hydrogen atom ([H])", "bond_dissociation_enthalpy_kcal_per_mol": 97.1}
{"bond": "C-C", "radicals_formed": "O=C1O[CH]CC1Br + [CH]1CC1", "bond_dissociation_enthalpy_kcal_per_mol": 100.2}
{"bond": "C-H", "radicals_formed": "O=C1OC([C]2CC2)CC1Br + hydrogen atom ([H])", "bond_dissociation_enthalpy_kcal_per_mol": 108.0}
{"bond": "C-H", "radicals_formed": "O=C1OC(C2[CH]C2)CC1Br + hydrogen atom ([H])", "bond_dissociation_enthalpy_kcal_per_mol": 109.4}

O=NCCBr:

{"bond": "C-N", "radicals_formed": "[N]=O + [CH2]CBr", "bond_dissociation_enthalpy_kcal_per_mol": 36.3}
{"bond": "C-C", "radicals_formed": "[CH2]N=O + [CH2]Br", "bond_dissociation_enthalpy_kcal_per_mol": 58.9}
{"bond": "C-Br", "radicals_formed": "[CH2]CN=O + bromine atom ([Br])", "bond_dissociation_enthalpy_kcal_per_mol": 68.3}
{"bond": "C-H", "radicals_formed": "O=N[CH]CBr + hydrogen atom ([H])", "bond_dissociation_enthalpy_kcal_per_mol": 69.7}
{"bond": "C-H", "radicals_formed": "O=NC[CH]Br + hydrogen atom ([H])", "bond_dissociation_enthalpy_kcal_per_mol": 96.5}

OCc1ccc2c[nH]nc2c1:

{"bond": "C-O", "radicals_formed": "hydroxyl radical ([OH]) + [CH2]c1ccc2c[nH]nc2c1", "bond_dissociation_enthalpy_kcal_per_mol": 80.8}
{"bond": "C-H", "radicals_formed": "O[CH]c1ccc2c[nH]nc2c1 + hydrogen atom ([H])", "bond_dissociation_enthalpy_kcal_per_mol": 82.7}
{"bond": "N-H", "radicals_formed": "OCc1ccc2c(c1)=N[N]C=2 + hydrogen atom ([H])", "bond_dissociation_enthalpy_kcal_per_mol": 95.2}
{"bond": "C-C", "radicals_formed": "[CH2]O + [c]1ccc2c[nH]nc2c1", "bond_dissociation_enthalpy_kcal_per_mol": 99.7}
{"bond": "O-H", "radicals_formed": "[O]Cc1ccc2c[nH]nc2c1 + hydrogen atom ([H])", "bond_dissociation_enthalpy_kcal_per_mol": 105.5}
{"bond": "C-H", "radicals_formed": "OCc1c[c]c2c[nH]nc2c1 + hydrogen atom ([H])", "bond_dissociation_enthalpy_kcal_per_mol": 112.7}
{"bond": "C-H", "radicals_formed": "OCc1[c]cc2c[nH]nc2c1 + hydrogen atom ([H])", "bond_dissociation_enthalpy_kcal_per_mol": 113.8}
{"bond": "C-H", "radicals_formed": "OCc1[c]c2n[nH]cc2cc1 + hydrogen atom ([H])", "bond_dissociation_enthalpy_kcal_per_mol": 114.4}
{"bond": "C-H", "radicals_formed": "OCc1ccc2[c][nH]nc2c1 + hydrogen atom ([H])", "bond_dissociation_enthalpy_kcal_per_mol": 120.0}